## Computed conformers (isolated molecules, atoms numbered as in the SMILES, hydrogens last, ±0.4 kJ/mol)

### O=C[C@H](O)N(c1ccco1)S(=O)(=O)c1cc(O)cnn1

{"conformer": "1", "shape": "O1-C2-C3-O4 4°; C2-C3-O4-H23 -11°; C2-C3-N5-C6 54°; C3-N5-C6-C7 86°; C3-N5-S11-O12 -22°; hydrogen bond O4-H···O1 2.03 Å", "delta_e_kj_per_mol": 0.00}
{"conformer": "2", "shape": "O1-C2-C3-O4 4°; C2-C3-O4-H23 -24°; C2-C3-N5-C6 49°; C3-N5-C6-C7 -132°; C3-N5-S11-O12 32°; hydrogen bond O4-H···O1 2.17 Å", "delta_e_kj_per_mol": 7.11}
{"conformer": "3", "shape": "O1-C2-C3-O4 -13°; C2-C3-O4-H23 -3°; C2-C3-N5-C6 -140°; C3-N5-C6-C7 -110°; C3-N5-S11-O12 133°; hydrogen bond O4-H···O1 2.04 Å", "delta_e_kj_per_mol": 10.72}
{"conformer": "4", "shape": "O1-C2-C3-O4 163°; C2-C3-O4-H23 -67°; C2-C3-N5-C6 -139°; C3-N5-C6-C7 112°; C3-N5-S11-O12 145°; hydrogen bond O4-H···O13 2.15 Å", "delta_e_kj_per_mol": 15.28}
{"conformer": "5", "shape": "O1-C2-C3-O4 8°; C2-C3-O4-H23 -50°; C2-C3-N5-C6 -104°; C3-N5-C6-C7 -128°; C3-N5-S11-O12 157°; hydrogen bond O4-H···O13 2.19 Å", "delta_e_kj_per_mol": 19.76}

### C[C@H]1Oc2ccccc2[C@H]1NC(=O)c1nnsn1

{"conformer": "1", "shape": "C9-C10-N11-C12 -157°; C10-N11-C12-O13 -1°; N11-C12-C14-N15 2°", "delta_e_kj_per_mol": 0.00}
{"conformer": "2", "shape": "C9-C10-N11-C12 -156°; C10-N11-C12-O13 -1°; N11-C12-C14-N15 -178°", "delta_e_kj_per_mol": 3.87}
{"conformer": "3", "shape": "C9-C10-N11-C12 -166°; C10-N11-C12-O13 -3°; N11-C12-C14-N15 1°", "delta_e_kj_per_mol": 5.35}

### C[C@H]1Oc2ccccc2[C@@H]1NC(=O)c1nnsn1

{"conformer": "1", "shape": "C9-C10-N11-C12 174°; C10-N11-C12-O13 -1°; N11-C12-C14-N15 -3°", "delta_e_kj_per_mol": 0.00}
{"conformer": "2", "shape": "C9-C10-N11-C12 174°; C10-N11-C12-O13 -1°; N11-C12-C14-N15 176°", "delta_e_kj_per_mol": 3.91}
{"conformer": "3", "shape": "C9-C10-N11-C12 -54°; C10-N11-C12-O13 -3°; N11-C12-C14-N15 -2°", "delta_e_kj_per_mol": 14.48}
{"conformer": "4", "shape": "C9-C10-N11-C12 -54°; C10-N11-C12-O13 -4°; N11-C12-C14-N15 176°", "delta_e_kj_per_mol": 19.35}
{"conformer": "5", "shape": "C9-C10-N11-C12 149°; C10-N11-C12-O13 -172°; N11-C12-C14-N15 40°", "delta_e_kj_per_mol": 24.27}

### CC(C)CC(=O)Cc1ccc(Cl)cc1

{"conformer": "1", "shape": "C1-C2-C4-C5 -67°; C2-C4-C5-O6 -26°; C4-C5-C7-C8 -77°; C5-C7-C8-C9 114°", "delta_e_kj_per_mol": 0.00}
{"conformer": "2", "shape": "C1-C2-C4-C5 -68°; C2-C4-C5-O6 -19°; C4-C5-C7-C8 -79°; C5-C7-C8-C9 117°", "delta_e_kj_per_mol": 0.12}
{"conformer": "3", "shape": "C1-C2-C4-C5 170°; C2-C4-C5-O6 -20°; C4-C5-C7-C8 -77°; C5-C7-C8-C9 -61°", "delta_e_kj_per_mol": 0.14}
{"conformer": "4", "shape": "C1-C2-C4-C5 173°; C2-C4-C5-O6 -33°; C4-C5-C7-C8 -77°; C5-C7-C8-C9 109°", "delta_e_kj_per_mol": 0.18}
{"conformer": "5", "shape": "C1-C2-C4-C5 -170°; C2-C4-C5-O6 16°; C4-C5-C7-C8 -61°; C5-C7-C8-C9 110°", "delta_e_kj_per_mol": 2.89}